Calculated geometry and vibrations of CCCC(=O)COP(=O)(O)O, C5H11O5P (isolated molecules, Å, at the energy minimum)

Frequencies (harmonic, cm-1): 38, 62, 74, 114, 151, 198, 218, 250, 258, 285, 299, 359, 375, 400, 450, 479, 524, 528, 602, 667, 784, 800, 827, 891, 907, 934, 976, 985, 1046, 1067, 1076, 1118, 1146, 1157, 1199, 1252, 1289, 1303, 1319, 1368, 1375, 1412, 1432, 1460, 1485, 1500, 1514, 1523, 1773, 3029, 3042, 3046, 3055, 3090, 3101, 3103, 3114, 3122, 3662, 3865
Zero-point energy: 109.3 kcal/mol
Entropy at 298.15 K (vibrations below 60 cm^-1 counted as 60): 459.9 J/(mol K)
Rotational constants (GHz): 1.916, 0.586, 0.551

22
C5H11O5P
H -2.47 -0.44 -1.05
O 2.01 -0.93 -0.80
C -1.42 -1.93 0.10
O 1.89 1.28 0.41
H -0.44 -1.73 -0.33
H -1.28 -2.21 1.15
C -1.82 0.50 0.76
O -0.45 1.39 -0.98
H 1.15 1.56 -2.03
C 0.71 0.83 1.03
H -3.33 -0.97 0.39
H 4.45 -0.08 -0.43
H -1.68 0.26 1.81
H -2.52 1.32 0.68
C -0.52 0.96 0.16
H -1.85 -2.78 -0.42
O 2.09 1.33 -2.08
H 0.80 -0.22 1.32
O 4.00 0.69 -0.78
H 0.57 1.43 1.93
C -2.35 -0.72 -0.01
P 2.45 0.46 -0.84